Computed geometry (isolated molecules, Å, at the energy minimum)

25
C7H15NO2
C 1.559 -0.546 -0.471
H -1.880 -0.994 -0.656
H -2.795 0.900 2.826
C -0.630 -2.011 -2.079
H 1.955 1.719 0.826
H 2.540 0.977 -1.436
H -1.448 -2.107 -2.793
H -1.772 2.162 2.101
H 0.517 0.292 1.849
O -0.036 1.598 0.376
H -0.906 0.079 -1.640
H 0.117 -1.730 0.585
C -0.188 0.328 0.999
C -1.795 1.142 2.478
N 1.623 0.789 -1.055
H 1.843 -1.282 -1.220
C -0.897 -0.870 -1.107
H -0.534 -2.963 -1.555
C 0.131 -0.793 0.020
O -1.485 0.212 1.455
H 0.282 -1.850 -2.653
H -1.090 1.048 3.309
H 1.352 2.775 -0.486
H 2.248 -0.655 0.381
C 1.290 1.780 -0.055

Structure: CC[C@H]1CNCO[C@H]1OC